Enthalpies of isomers (computed, isolated molecules, 298.15 K)

C9H16O2S (±2 kJ/mol):

| isomer | ΔH relative to the lowest isomer listed (kJ/mol) |
| --- | --- |
| CC(C)/C(=C/S(C)(=O)=O)C1CC1 | 136 |
| OC[C@@H]1C[C@@H]2OCCCC[C@@H]2S1 | 5 |
| OC[C@@H]1COC[C@H]2CCSC[C@H]12 | 0 |
| CC(C)[C@@H]1C[C@H]1/C=C/S(C)(=O)=O | 119 |
| C[S@@](=O)CC(=O)/C=C/C(C)(C)C | 78 |

C12H13F4N (±1.1 kJ/mol):

| isomer | ΔH relative to the lowest isomer listed (kJ/mol) |
| --- | --- |
| CN(/C=C\CF)Cc1ccc(C(F)(F)F)cc1 | 15 |
| CN(/C=C/CF)Cc1ccc(C(F)(F)F)cc1 | 0 |

C15H24N4O2 (±1.3 kJ/mol):

| isomer | ΔH relative to the lowest isomer listed (kJ/mol) |
| --- | --- |
| CN(C)[C@@]1(C(=O)Nc2ccco2)CCC[C@@H]2CNCN[C@H]21 | 4 |
| CN(C)[C@@]1(C(=O)Nc2ccco2)CCC[C@H]2CNCN[C@@H]21 | 8 |
| CN(C)[C@@]1(C(=O)Nc2ccco2)CCC[C@H]2CNCN[C@H]21 | 2 |
| CN(C)[C@@]1(C(=O)Nc2ccco2)CCC[C@@H]2CNCN[C@@H]21 | 0 |

C11H14O2 (±1 kJ/mol):

| isomer | ΔH relative to the lowest isomer listed (kJ/mol) |
| --- | --- |
| C#CC[C@@H](C=C)OC/C=C\[C@@H]1CO1 | 6 |
| C#CC[C@@H](C=C)OC/C=C\[C@H]1CO1 | 0 |
| C#CC[C@@H](C=C)OC/C=C/[C@H]1CO1 | 3 |
| C#CC[C@@H](C=C)OC/C=C/[C@@H]1CO1 | 1 |

C12H16N2O3 (±3 kJ/mol):

| isomer | ΔH relative to the lowest isomer listed (kJ/mol) |
| --- | --- |
| CC(=O)OCNC(=O)[C@@H](N)c1ccc(C)cc1 | 22 |
| CC(=O)NCOC(=O)NCCc1ccccc1 | 0 |
| CC(=O)NCNC(=O)OCCc1ccccc1 | 3 |
| CC(=O)OCNC(=O)[C@@H](N)Cc1ccccc1 | 26 |
| COc1ccc([C@@H](N)C(=O)NC[C@H]2CO2)cc1 | 241 |
| CC(C)COC(=N)Cc1ccc([N+](=O)[O-])cc1 | 377 |

C10H19F2NS (±1 kJ/mol):

| isomer | ΔH relative to the lowest isomer listed (kJ/mol) |
| --- | --- |
| CS[C@@H]1CCC[C@@H](C)N(C(F)F)CC1 | 9 |
| CS[C@@H]1CCC[C@H](C)N(C(F)F)CC1 | 0 |